Isomers of C6H11N2OP, computed (gas phase, 298.15 K, machine-learned potential, ±0.5 kcal/mol):

isomer,relative enthalpy (kcal/mol)
CP(C)c1cc(CN)on1,36.1
COc1cc(P(C)C)[nH]n1,22.3
COC[P@@](C)c1c[nH]cn1,20.8
CP(C)c1cc(CO)n[nH]1,16.0
COc1nc(P(C)C)c[nH]1,7.6
CP(C)n1ccnc1CO,0.0